## Enthalpies of homolysis of CC(=O)CC(=O)CC#N, calculated (isolated molecules, 298.15 K, ±2 kJ/mol)

bond: radicals formed | enthalpy of homolysis (kJ/mol)
C-C: methyl radical, [CH3] + N#CCC(=O)C[C]=O | 363.0
C-C: acetyl radical, C[C]=O + [CH2]C(=O)CC#N | 324.2
C-C: [CH2]C(C)=O + N#CC[C]=O | 339.1
C-C: CC(=O)C[C]=O + [CH2]C#N | 320.9
C-C: [CH2]C(=O)CC(C)=O + [C]#N | 475.1
C-H: [CH2]C(=O)CC(=O)CC#N + hydrogen atom, [H] | 405.1
C-H: CC(=O)[CH]C(=O)CC#N + hydrogen atom, [H] | 390.5
C-H: CC(=O)CC(=O)[CH]C#N + hydrogen atom, [H] | 378.9